# Computed enthalpies of isomers of C9H18 (isolated molecules, 298.15 K, ±0.19 kcal/mol)

isomer,enthalpy above the lowest of these (kcal/mol)
C/C(=C\C(C)C)C(C)C,0.0
C/C(=C/C(C)C)C(C)C,0.3